A distorted molecule, computed forces (eV/Å, ±0.009) and positions (Å). Atoms in the order of the SMILES, hydrogens last

# C=C[C@@H](F)O/C=C/S

Energy above the relaxed shape: 2.73 eV

15
forces, positions
C 1.36 -8.65 6.55 -1.80 -1.32 1.83
C -9.22 11.17 -5.61 -1.63 -0.44 1.04
C 3.17 0.16 -1.19 -0.81 0.23 0.15
F -0.43 -0.56 0.27 -0.74 1.61 0.28
O 1.96 0.27 -0.84 0.39 -0.34 0.52
C 0.21 -0.06 0.12 1.45 -0.18 -0.33
C -0.01 0.01 -0.03 1.52 0.64 -1.38
S -0.01 -0.01 -0.01 2.91 0.53 -2.45
H -0.05 0.40 -0.28 -2.64 -1.65 2.43
H 0.15 -1.06 0.79 -0.87 -1.86 1.91
H 3.09 -1.65 0.13 -2.84 0.27 0.92
H -0.26 -0.02 0.12 -1.00 0.05 -0.91
H 0.04 0.00 -0.03 2.27 -0.82 -0.05
H 0.00 0.00 0.01 0.73 1.33 -1.64
H 0.00 0.01 0.00 3.34 1.79 -2.31